## Bond lengths and angles (calculated, gas phase, atoms numbered as in the SMILES, hydrogens last)

### CC[C@@]12C[C@@H](CC(O)(O)NC)S[C@@H]1S[C@@H]1CCS[C@@H](O)[C@@H]12

bond: length (Å)
C1-C2: 1.524
C2-C3: 1.543
C3-C4: 1.550
C4-C5: 1.528
C5-C6: 1.516
C6-C7: 1.526
C7-O8: 1.400
C7-O9: 1.401
C7-N10: 1.449
N10-C11: 1.459
C5-S12: 1.818
S12-C13: 1.805
C13-S14: 1.834
S14-C15: 1.818
C15-C16: 1.526
C16-C17: 1.520
C17-S18: 1.808
S18-C19: 1.812
C19-O20: 1.419
C19-C21: 1.531
C13-C3: 1.554
C21-C15: 1.532
C21-C3: 1.547

angle: value (degrees)
C1-C2-C3: 117.2
C2-C3-C4: 110.4
C2-C3-C13: 110.8
C2-C3-C21: 108.0
C4-C3-C13: 106.4
C4-C3-C21: 116.4
C13-C3-C21: 104.7
C3-C4-C5: 110.5
C4-C5-C6: 113.0
C4-C5-S12: 104.6
C6-C5-S12: 114.8
C5-C6-C7: 114.4
C6-C7-O8: 105.7
C6-C7-O9: 106.8

### CC[C@@]12C[C@@H](CC(O)(O)NC)S[C@H]1S[C@H]1CCS[C@@H](O)[C@H]12

bond: length (Å)
C1-C2: 1.527
C2-C3: 1.543
C3-C4: 1.533
C4-C5: 1.556
C5-C6: 1.528
C6-C7: 1.525
C7-O8: 1.402
C7-O9: 1.401
C7-N10: 1.451
N10-C11: 1.461
C5-S12: 1.853
S12-C13: 1.792
C13-S14: 1.797
S14-C15: 1.835
C15-C16: 1.519
C16-C17: 1.528
C17-S18: 1.829
S18-C19: 1.817
C19-O20: 1.412
C19-C21: 1.529
C13-C3: 1.538
C21-C15: 1.571
C21-C3: 1.552

angle: value (degrees)
C1-C2-C3: 115.6
C2-C3-C4: 112.1
C2-C3-C13: 112.1
C2-C3-C21: 114.4
C4-C3-C13: 100.7
C4-C3-C21: 116.7
C13-C3-C21: 99.2
C3-C4-C5: 109.1
C4-C5-C6: 117.6
C4-C5-S12: 107.4
C6-C5-S12: 107.4
C5-C6-C7: 115.2
C6-C7-O8: 108.4
C6-C7-O9: 106.9

### N[C@@H]1CCCC[C@@H](NO)[C@@H]1C(F)(F)F

bond: length (Å)
N1-C2: 1.462
C2-C3: 1.528
C3-C4: 1.537
C4-C5: 1.528
C5-C6: 1.530
C6-C7: 1.528
C7-N8: 1.467
N8-O9: 1.439
C7-C10: 1.537
C10-C11: 1.511
C11-F12: 1.341
C11-F13: 1.344
C11-F14: 1.341
C10-C2: 1.546

angle: value (degrees)
N1-C2-C3: 107.1
N1-C2-C10: 114.0
C3-C2-C10: 117.0
C2-C3-C4: 117.4
C3-C4-C5: 116.2
C4-C5-C6: 113.5
C5-C6-C7: 117.5
C6-C7-N8: 107.2
C6-C7-C10: 117.3
N8-C7-C10: 107.7
C7-N8-O9: 107.6
C7-C10-C11: 111.8
C7-C10-C2: 114.2
C11-C10-C2: 115.4

### N[C@@H]1CCCC[C@H](NO)[C@@H]1C(F)(F)F

bond: length (Å)
N1-C2: 1.458
C2-C3: 1.532
C3-C4: 1.528
C4-C5: 1.535
C5-C6: 1.527
C6-C7: 1.533
C7-N8: 1.469
N8-O9: 1.439
C7-C10: 1.537
C10-C11: 1.517
C11-F12: 1.338
C11-F13: 1.348
C11-F14: 1.340
C10-C2: 1.550

angle: value (degrees)
N1-C2-C3: 110.4
N1-C2-C10: 117.1
C3-C2-C10: 110.7
C2-C3-C4: 116.7
C3-C4-C5: 116.9
C4-C5-C6: 116.3
C5-C6-C7: 115.1
C6-C7-N8: 109.9
C6-C7-C10: 112.9
N8-C7-C10: 111.2
C7-N8-O9: 106.4
C7-C10-C11: 112.3
C7-C10-C2: 118.1
C11-C10-C2: 111.3